# Computed reaction enthalpies from bond strengths (isolated molecules, 298.15 K, bond dissociation enthalpies in kcal/mol, from a machine-learned potential, ±0.7 kcal/mol)

NC(C(=O)NCOc1ccccc1)C1CC1 + chlorine, ClCl -> NCl + O=C(NCOc1ccccc1)C(Cl)C1CC1; broken N-C in NC(C(=O)NCOc1ccccc1)C1CC1 81.1, Cl-Cl in chlorine, ClCl 57.8; formed N-Cl in NCl 61.3, C-Cl in O=C(NCOc1ccccc1)C(Cl)C1CC1 77.6; ΔH 138.9 - 138.9 = 0.0 kcal/mol